Calculated deprotonation enthalpies (isolated molecules, 298.15 K, machine-learned potential, ±1.9 kJ/mol)

NC1CCCC1

ion formed	atom	deprotonation enthalpy (kJ/mol)
[NH-]C1CCCC1	N	1653

CCCC(N)CC#N

ion formed	atom	deprotonation enthalpy (kJ/mol)
CCCC(N)[CH-]C#N	C	1550
CCCC([NH-])CC#N	N	1589

OCc1cscc1O

ion formed	atom	deprotonation enthalpy (kJ/mol)
[O-]c1cscc1CO	O	1425